Proton affinities of O=CC(=O)C(=O)O (calculated, gas phase, 298.15 K, machine-learned potential, ±1.8 kJ/mol):

ion formed	atom	proton affinity (kJ/mol)
O=CC(=O)C(O)=[OH+]	O	768.1
O=CC(=[OH+])C(=O)O	O	712.7
O=CC(=O)C(=O)[OH2+]	O	671.7